## Computed enthalpies of homolysis (isolated molecules, 298.15 K, from a machine-learned potential, ±0.02 eV)

### Cc1ccc(C2C=COC=C2)cc1

{"bond": "C-H", "radicals_formed": "Cc1ccc(C2[C]=COC=C2)cc1 + hydrogen atom ([H])", "enthalpy_of_homolysis_ev": 4.925}
{"bond": "C-H", "radicals_formed": "Cc1ccc(C2C=[C]OC=C2)cc1 + hydrogen atom ([H])", "enthalpy_of_homolysis_ev": 4.922}
{"bond": "C-H", "radicals_formed": "Cc1c[c]c(C2C=COC=C2)cc1 + hydrogen atom ([H])", "enthalpy_of_homolysis_ev": 4.875}
{"bond": "C-H", "radicals_formed": "Cc1[c]cc(C2C=COC=C2)cc1 + hydrogen atom ([H])", "enthalpy_of_homolysis_ev": 4.866}
{"bond": "C-C", "radicals_formed": "methyl radical ([CH3]) + [c]1ccc(C2C=COC=C2)cc1", "enthalpy_of_homolysis_ev": 4.479}
{"bond": "C-H", "radicals_formed": "[CH2]c1ccc(C2C=COC=C2)cc1 + hydrogen atom ([H])", "enthalpy_of_homolysis_ev": 3.874}
{"bond": "C-C", "radicals_formed": "Cc1cc[c]cc1 + [CH]1C=COC=C1", "enthalpy_of_homolysis_ev": 3.368}
{"bond": "C-H", "radicals_formed": "Cc1ccc([C]2C=COC=C2)cc1 + hydrogen atom ([H])", "enthalpy_of_homolysis_ev": 2.987}

### ClC1C=COC=C1

{"bond": "C-H", "radicals_formed": "ClC1[C]=COC=C1 + hydrogen atom ([H])", "enthalpy_of_homolysis_ev": 4.993}
{"bond": "C-H", "radicals_formed": "ClC1C=[C]OC=C1 + hydrogen atom ([H])", "enthalpy_of_homolysis_ev": 4.954}
{"bond": "C-H", "radicals_formed": "Cl[C]1C=COC=C1 + hydrogen atom ([H])", "enthalpy_of_homolysis_ev": 3.372}
{"bond": "C-Cl", "radicals_formed": "chlorine atom ([Cl]) + [CH]1C=COC=C1", "enthalpy_of_homolysis_ev": 2.657}

### ClCC1C=COC=C1

{"bond": "C-H", "radicals_formed": "ClCC1C=[C]OC=C1 + hydrogen atom ([H])", "enthalpy_of_homolysis_ev": 4.924}
{"bond": "C-H", "radicals_formed": "ClCC1[C]=COC=C1 + hydrogen atom ([H])", "enthalpy_of_homolysis_ev": 4.921}
{"bond": "C-H", "radicals_formed": "Cl[CH]C1C=COC=C1 + hydrogen atom ([H])", "enthalpy_of_homolysis_ev": 4.255}
{"bond": "C-Cl", "radicals_formed": "chlorine atom ([Cl]) + [CH2]C1C=COC=C1", "enthalpy_of_homolysis_ev": 3.724}
{"bond": "C-H", "radicals_formed": "ClC[C]1C=COC=C1 + hydrogen atom ([H])", "enthalpy_of_homolysis_ev": 3.200}
{"bond": "C-C", "radicals_formed": "[CH2]Cl + [CH]1C=COC=C1", "enthalpy_of_homolysis_ev": 2.750}